# Reaction enthalpies from bond strengths, computed (isolated molecules, 298.15 K, bond dissociation enthalpies in kJ/mol, machine-learned potential, ±2 kJ/mol)

OCc1cc(C(F)(F)F)ccn1 + hydrogen peroxide (OO) -> Oc1cc(C(F)(F)F)ccn1 + OCO: ΔH -276.4 kJ/mol
  broken: C-C in OCc1cc(C(F)(F)F)ccn1 410.5, O-O in hydrogen peroxide (OO) 209.5
  formed: C-O in Oc1cc(C(F)(F)F)ccn1 483.6, C-O in OCO 412.8

COc1c[nH]c(=O)nc1N + hydrogen ([H][H]) -> Nc1nc(=O)[nH]cc1O + methane (C): ΔH -90.0 kJ/mol
  broken: O-C in COc1c[nH]c(=O)nc1N 220.9, H-H in hydrogen ([H][H]) 435.4
  formed: O-H in Nc1nc(=O)[nH]cc1O 308.3, C-H in methane (C) 438.0